Electron affinities of radicals (computed, gas phase, 298.15 K, from a machine-learned potential, ±0.5 kcal/mol)

radical: anion | electron affinity (kcal/mol)
CC1[CH]C(=O)N(c2ccccc2)C1: CC1[CH-]C(=O)N(c2ccccc2)C1 | 42.9
CCC([O])CN(C)C: CCC([O-])CN(C)C | 45.4
[CH2]C(=O)Nc1ccc(C=O)[nH]1: [CH2-]C(=O)Nc1ccc(C=O)[nH]1 | 55.4
CS(=O)(=O)C1CC(Br)C[CH]C1=O: CS(=O)(=O)C1CC(Br)C[CH-]C1=O | 61.0
[CH2]S(=O)(=O)C1CC(Br)CCC1=O: [CH2-]S(=O)(=O)C1CC(Br)CCC1=O | 64.8
CC(=O)NC1=CC=C(C=O)[N]1: CC(=O)Nc1ccc(C=O)[n-]1 | 65.4
CN(c1ncno1)c1ncccc1[O]: CN(c1ncno1)c1ncccc1[O-] | 66.5
CC(=O)[N]c1ccc(C=O)[nH]1: CC(=O)[N-]c1ccc(C=O)[nH]1 | 66.7
CS(=O)(=O)[C]1CC(Br)CCC1=O: CS(=O)(=O)[C-]1CC(Br)CCC1=O | 73.0